**Geometry (computed, gas phase, Å, at the energy minimum)**

O=S(=O)(N[C@@H]1CCC[C@@H]2CSCCC[C@@H]21)c1ccccc1, C16H23NO2S2:

44
O=S(=O)(N[C@@H]1CCC[C@@H]2CSCCC[C@@H]21)c1ccccc1 C16H23NO2S2
O 1.498 3.721 -0.007
S 1.727 2.314 -0.042
O 2.630 1.665 0.850
N 0.265 1.626 0.169
C 0.126 0.166 0.079
C -0.576 -0.257 -1.204
C -0.595 -1.778 -1.303
C -1.250 -2.389 -0.071
C -0.594 -1.922 1.231
C -1.300 -2.600 2.408
S -1.034 -1.878 4.042
C -2.342 -0.627 4.015
C -2.115 0.576 3.111
C -1.915 0.254 1.630
C -0.551 -0.391 1.337
C 2.225 1.885 -1.682
C 1.737 2.627 -2.755
C 2.063 2.243 -4.049
C 2.871 1.129 -4.263
C 3.365 0.403 -3.185
C 3.044 0.780 -1.885
H -0.457 2.168 -0.286
H 1.142 -0.239 0.062
H -0.065 0.181 -2.064
H -1.602 0.129 -1.201
H -1.117 -2.093 -2.207
H 0.434 -2.139 -1.388
H -2.309 -2.112 -0.055
H -1.217 -3.480 -0.123
H 0.448 -2.262 1.223
H -0.977 -3.639 2.476
H -2.380 -2.617 2.242
H -2.437 -0.299 5.051
H -3.271 -1.136 3.750
H -2.985 1.231 3.219
H -1.248 1.138 3.465
H -1.997 1.195 1.083
H -2.735 -0.375 1.272
H 0.112 -0.139 2.167
H 1.126 3.499 -2.567
H 1.695 2.815 -4.888
H 3.123 0.835 -5.272
H 4.005 -0.451 -3.355
H 3.434 0.243 -1.032

Rotational constants (GHz): 0.525, 0.153, 0.135

O=S(=O)(N[C@@H]1CCC[C@@H]2CSCCC[C@H]21)c1ccccc1, C16H23NO2S2:

44
O=S(=O)(N[C@@H]1CCC[C@@H]2CSCCC[C@H]21)c1ccccc1 C16H23NO2S2
O 0.917 -3.493 1.476
S -0.053 -2.473 1.244
O -0.823 -1.899 2.299
N 0.761 -1.256 0.529
C 0.070 -0.059 0.031
C -0.125 -0.142 -1.477
C -0.801 1.112 -2.003
C 0.039 2.328 -1.652
C 0.269 2.469 -0.145
C 1.145 3.709 0.050
S 1.578 4.243 1.719
C 2.766 2.942 2.125
C 2.142 1.666 2.685
C 0.835 1.249 2.024
C 0.848 1.188 0.486
C -1.198 -3.075 0.043
C -2.507 -2.606 0.044
C -3.378 -3.027 -0.956
C -2.939 -3.908 -1.938
C -1.630 -4.383 -1.921
C -0.752 -3.968 -0.928
H 1.498 -1.608 -0.067
H -0.909 -0.038 0.520
H -0.702 -1.036 -1.721
H 0.857 -0.250 -1.952
H -1.794 1.206 -1.555
H -0.943 1.042 -3.082
H 1.010 2.245 -2.153
H -0.429 3.240 -2.029
H -0.699 2.654 0.333
H 2.081 3.577 -0.500
H 0.636 4.567 -0.392
H 3.330 2.741 1.213
H 3.463 3.374 2.842
H 2.874 0.859 2.592
H 1.955 1.798 3.752
H 0.564 0.271 2.420
H 0.048 1.939 2.331
H 1.879 1.062 0.124
H -2.831 -1.936 0.827
H -4.399 -2.673 -0.962
H -3.619 -4.234 -2.712
H -1.296 -5.080 -2.676
H 0.262 -4.338 -0.889

Rotational constants (GHz): 0.537, 0.152, 0.130

O=S(=O)(N[C@@H]1CCC[C@H]2CSCCC[C@@H]21)c1ccccc1, C16H23NO2S2:

44
O=S(=O)(N[C@@H]1CCC[C@H]2CSCCC[C@@H]21)c1ccccc1 C16H23NO2S2
O -1.864 -2.265 -2.082
S -0.988 -2.190 -0.959
O 0.240 -2.915 -0.900
N -0.624 -0.614 -0.795
C 0.224 -0.141 0.308
C -0.597 0.504 1.424
C -1.209 1.826 0.978
C -0.139 2.762 0.431
C 0.655 2.121 -0.711
C 1.646 3.136 -1.280
S 2.189 2.804 -2.971
C 3.584 1.663 -2.751
C 3.530 0.794 -1.502
C 2.188 0.100 -1.249
C 1.300 0.816 -0.229
C -1.913 -2.632 0.479
C -1.264 -3.210 1.564
C -1.988 -3.486 2.719
C -3.345 -3.188 2.779
C -3.989 -2.623 1.681
C -3.274 -2.342 0.524
H -1.397 -0.023 -1.066
H 0.730 -1.028 0.692
H -1.366 -0.191 1.766
H 0.072 0.688 2.269
H -1.736 2.291 1.811
H -1.964 1.651 0.204
H -0.595 3.690 0.081
H 0.553 3.033 1.237
H -0.041 1.877 -1.522
H 2.507 3.273 -0.624
H 1.151 4.106 -1.354
H 3.561 1.035 -3.641
H 4.514 2.231 -2.768
H 3.806 1.391 -0.631
H 4.317 0.044 -1.608
H 2.375 -0.906 -0.868
H 1.644 -0.030 -2.186
H 1.929 1.068 0.637
H -0.213 -3.449 1.489
H -1.494 -3.938 3.567
H -3.905 -3.405 3.678
H -5.047 -2.408 1.725
H -3.760 -1.920 -0.344

Rotational constants (GHz): 0.557, 0.150, 0.136